# Bond strengths, computed (isolated molecules, 298.15 K, ±0.7 kcal/mol)

## Cc1ccc2c(c1)CN(C(F)F)CC2

bond  radicals formed                     bond dissociation enthalpy (kcal/mol)
C-F   Cc1ccc2c(c1)CN([CH]F)CC2 + [F]      120.2
C-H   Cc1[c]cc2c(c1)CN(C(F)F)CC2 + [H]    112.7
C-H   Cc1c[c]c2c(c1)CN(C(F)F)CC2 + [H]    112.4
C-H   Cc1[c]c2c(cc1)CCN(C(F)F)C2 + [H]    112.4
C-C   [CH3] + FC(F)N1CCc2cc[c]cc2C1       103.5
C-H   Cc1ccc2c(c1)CN([C](F)F)CC2 + [H]    100.3
C-H   Cc1ccc2c(c1)CN(C(F)F)[CH]C2 + [H]   94.8
C-N   Cc1ccc2c(c1)C[N]CC2 + F[CH]F        92.9
C-H   [CH2]c1ccc2c(c1)CN(C(F)F)CC2 + [H]  89.5
C-H   Cc1ccc2c(c1)CN(C(F)F)C[CH]2 + [H]   87.5
C-H   Cc1ccc2c(c1)[CH]N(C(F)F)CC2 + [H]   80.6

## Cc1ccc2ccccc2c1C(N)=O

bond  radicals formed                  bond dissociation enthalpy (kcal/mol)
C-H   Cc1ccc2[c]cccc2c1C(N)=O + [H]    113.1
C-H   Cc1c[c]c2ccccc2c1C(N)=O + [H]    113.0
C-H   Cc1ccc2c[c]ccc2c1C(N)=O + [H]    113.0
C-H   Cc1[c]cc2ccccc2c1C(N)=O + [H]    112.8
C-H   Cc1ccc2cc[c]cc2c1C(N)=O + [H]    112.8
N-H   Cc1ccc2ccccc2c1C([NH])=O + [H]   112.6
C-H   Cc1ccc2ccc[c]c2c1C(N)=O + [H]    111.9
C-C   [CH3] + NC(=O)c1[c]ccc2ccccc12   101.0
C-C   Cc1[c]c2ccccc2cc1 + N[C]=O       97.8
C-N   Cc1ccc2ccccc2c1[C]=O + [NH2]     96.0
C-H   [CH2]c1ccc2ccccc2c1C(N)=O + [H]  89.1

## Cc1ccc2nc(CC(O)C(C)(C)C)ccc2c1

bond  radicals formed                           bond dissociation enthalpy (kcal/mol)
C-H   Cc1c[c]c2nc(CC(O)C(C)(C)C)ccc2c1 + [H]    114.6
C-H   Cc1ccc2nc(CC(O)C(C)(C)C)[c]cc2c1 + [H]    113.2
C-H   Cc1[c]c2ccc(CC(O)C(C)(C)C)nc2cc1 + [H]    113.0
C-H   Cc1[c]cc2nc(CC(O)C(C)(C)C)ccc2c1 + [H]    112.6
C-H   Cc1ccc2nc(CC(O)C(C)(C)C)c[c]c2c1 + [H]    112.2
O-H   Cc1ccc2nc(CC([O])C(C)(C)C)ccc2c1 + [H]    108.5
C-C   [CH3] + CC(C)(C)C(O)Cc1ccc2c[c]ccc2n1     104.1
C-C   Cc1ccc2n[c]ccc2c1 + [CH2]C(O)C(C)(C)C     101.7
C-H   [CH2]C(C)(C)C(O)Cc1ccc2cc(C)ccc2n1 + [H]  101.7
C-O   Cc1ccc2nc(C[CH]C(C)(C)C)ccc2c1 + [OH]     98.1
C-H   Cc1ccc2nc(C[C](O)C(C)(C)C)ccc2c1 + [H]    93.1
C-H   [CH2]c1ccc2nc(CC(O)C(C)(C)C)ccc2c1 + [H]  90.2
C-H   Cc1ccc2nc([CH]C(O)C(C)(C)C)ccc2c1 + [H]   88.2
C-C   C[C](C)C(O)Cc1ccc2cc(C)ccc2n1 + [CH3]     87.0
C-C   Cc1ccc2nc(C[CH]O)ccc2c1 + C[C](C)C        82.1
C-C   [CH2]c1ccc2cc(C)ccc2n1 + CC(C)(C)[CH]O    78.2

## Cc1ccc2noc(C(C)C3CCC(O)(OC(F)(F)F)N3)c2n1

bond  radicals formed                                      bond dissociation enthalpy (kcal/mol)
C-F   Cc1ccc2noc(C(C)C3CCC(O)(O[C](F)F)N3)c2n1 + [F]       127.8
C-C   Cc1ccc2no[c]c2n1 + C[CH]C1CCC(O)(OC(F)(F)F)N1        115.3
C-H   Cc1c[c]c2noc(C(C)C3CCC(O)(OC(F)(F)F)N3)c2n1 + [H]    113.8
C-H   Cc1[c]cc2noc(C(C)C3CCC(O)(OC(F)(F)F)N3)c2n1 + [H]    113.2
O-H   Cc1ccc2noc(C(C)C3CCC([O])(OC(F)(F)F)N3)c2n1 + [H]    103.1
C-O   Cc1ccc2noc(C(C)C3CC[C](O)N3)c2n1 + [O]C(F)(F)F       102.9
C-H   [CH2]C(c1onc2ccc(C)nc12)C1CCC(O)(OC(F)(F)F)N1 + [H]  102.6
C-O   Cc1ccc2noc(C(C)C3CCC([O])(O)N3)c2n1 + F[C](F)F       101.7
C-C   [CH3] + CC(c1onc2cc[c]nc12)C1CCC(O)(OC(F)(F)F)N1     101.5
C-H   Cc1ccc2noc(C(C)C3C[CH]C(O)(OC(F)(F)F)N3)c2n1 + [H]   100.2
C-O   Cc1ccc2noc(C(C)C3CC[C](OC(F)(F)F)N3)c2n1 + [OH]      100.1
C-H   Cc1ccc2noc(C(C)C3[CH]CC(O)(OC(F)(F)F)N3)c2n1 + [H]   98.1
N-H   Cc1ccc2noc(C(C)C3CCC(O)(OC(F)(F)F)[N]3)c2n1 + [H]    98.1
C-H   Cc1ccc2noc(C(C)[C]3CCC(O)(OC(F)(F)F)N3)c2n1 + [H]    93.2
C-H   [CH2]c1ccc2noc(C(C)C3CCC(O)(OC(F)(F)F)N3)c2n1 + [H]  90.6
C-H   C[C](c1onc2ccc(C)nc12)C1CCC(O)(OC(F)(F)F)N1 + [H]    82.3
C-C   Cc1ccc2noc([CH]C3CCC(O)(OC(F)(F)F)N3)c2n1 + [CH3]    74.0
C-C   C[CH]c1onc2ccc(C)nc12 + OC1(OC(F)(F)F)CC[CH]N1       68.6

## Cc1cccc(C(=O)NC2CCNCC(C(C)(C)C)C2)c1

bond  radicals formed                                 bond dissociation enthalpy (kcal/mol)
C-H   Cc1[c]c(C(=O)NC2CCNCC(C(C)(C)C)C2)ccc1 + [H]    112.9
C-H   Cc1[c]ccc(C(=O)NC2CCNCC(C(C)(C)C)C2)c1 + [H]    112.6
C-H   Cc1c[c]cc(C(=O)NC2CCNCC(C(C)(C)C)C2)c1 + [H]    112.4
C-H   Cc1cc[c]c(C(=O)NC2CCNCC(C(C)(C)C)C2)c1 + [H]    111.4
N-H   Cc1cccc(C(=O)[N]C2CCNCC(C(C)(C)C)C2)c1 + [H]    108.1
C-C   [CH3] + CC(C)(C)C1CNCCC(NC(=O)c2c[c]ccc2)C1     103.2
C-H   [CH2]C(C)(C)C1CNCCC(NC(=O)c2cccc(C)c2)C1 + [H]  101.7
C-C   Cc1c[c]ccc1 + CC(C)(C)C1CNCCC(N[C]=O)C1         101.2
C-N   Cc1cccc([C]=O)c1 + CC(C)(C)C1CNCCC([NH])C1      98.7
C-H   Cc1cccc(C(=O)NC2[CH]C(C(C)(C)C)CNCC2)c1 + [H]   98.7
C-H   Cc1cccc(C(=O)NC2[CH]CNCC(C(C)(C)C)C2)c1 + [H]   97.4
C-H   Cc1cccc(C(=O)NC2CCNC[C](C(C)(C)C)C2)c1 + [H]    97.3
C-N   Cc1cccc(C([NH])=O)c1 + CC(C)(C)C1C[CH]CCNC1     95.1
N-H   Cc1cccc(C(=O)NC2CC[N]CC(C(C)(C)C)C2)c1 + [H]    94.1
C-H   Cc1cccc(C(=O)NC2CCN[CH]C(C(C)(C)C)C2)c1 + [H]   93.2
C-H   Cc1cccc(C(=O)N[C]2CCNCC(C(C)(C)C)C2)c1 + [H]    92.6
C-H   Cc1cccc(C(=O)NC2C[CH]NCC(C(C)(C)C)C2)c1 + [H]   89.8
C-H   [CH2]c1cccc(C(=O)NC2CCNCC(C(C)(C)C)C2)c1 + [H]  89.7
C-C   C[C](C)C1CNCCC(NC(=O)c2cccc(C)c2)C1 + [CH3]     86.1
C-C   Cc1cccc(C(=O)NC2C[CH]CNCC2)c1 + C[C](C)C        82.7

## Cc1cccc(C(=O)c2ccccc2)c1

bond  radicals formed                     bond dissociation enthalpy (kcal/mol)
C-H   Cc1cccc(C(=O)c2c[c]ccc2)c1 + [H]    112.8
C-H   Cc1cccc(C(=O)c2cc[c]cc2)c1 + [H]    112.8
C-H   Cc1c[c]cc(C(=O)c2ccccc2)c1 + [H]    112.7
C-H   Cc1[c]ccc(C(=O)c2ccccc2)c1 + [H]    112.6
C-H   Cc1cc[c]c(C(=O)c2ccccc2)c1 + [H]    112.4
C-H   Cc1cccc(C(=O)c2[c]cccc2)c1 + [H]    112.0
C-H   Cc1[c]c(C(=O)c2ccccc2)ccc1 + [H]    111.9
C-C   [CH3] + O=C(c1c[c]ccc1)c1ccccc1     103.5
C-C   Cc1c[c]ccc1 + O=[C]c1ccccc1         97.1
C-C   Cc1cccc([C]=O)c1 + [c]1ccccc1       97.0
C-H   [CH2]c1cccc(C(=O)c2ccccc2)c1 + [H]  89.8

## Cc1cccc(C(Cc2ccncc2)C(C)(C)C)c1

bond  radicals formed                            bond dissociation enthalpy (kcal/mol)
C-H   Cc1cccc(C(Cc2[c]cncc2)C(C)(C)C)c1 + [H]    112.8
C-H   Cc1[c]ccc(C(Cc2ccncc2)C(C)(C)C)c1 + [H]    112.8
C-H   Cc1c[c]cc(C(Cc2ccncc2)C(C)(C)C)c1 + [H]    112.3
C-H   Cc1cc[c]c(C(Cc2ccncc2)C(C)(C)C)c1 + [H]    111.1
C-H   Cc1[c]c(C(Cc2ccncc2)C(C)(C)C)ccc1 + [H]    110.8
C-H   Cc1cccc(C(Cc2c[c]ncc2)C(C)(C)C)c1 + [H]    107.2
C-C   [CH3] + CC(C)(C)C(Cc1ccncc1)c1c[c]ccc1     103.2
C-C   [CH2]C(c1cccc(C)c1)C(C)(C)C + [c]1ccncc1   102.9
C-C   Cc1c[c]ccc1 + CC(C)(C)[CH]Cc1ccncc1        101.2
C-H   [CH2]C(C)(C)C(Cc1ccncc1)c1cccc(C)c1 + [H]  101.2
C-H   Cc1cccc([C](Cc2ccncc2)C(C)(C)C)c1 + [H]    92.7
C-H   [CH2]c1cccc(C(Cc2ccncc2)C(C)(C)C)c1 + [H]  89.6
C-H   Cc1cccc(C([CH]c2ccncc2)C(C)(C)C)c1 + [H]   87.9
C-C   C[C](C)C(Cc1ccncc1)c1cccc(C)c1 + [CH3]     85.4
C-C   Cc1cccc([CH]Cc2ccncc2)c1 + C[C](C)C        72.9
C-C   Cc1cccc([CH]C(C)(C)C)c1 + [CH2]c1ccncc1    67.6